Calculated bond dissociation enthalpies (gas phase, 298.15 K, some bonds left out, machine-learned potential, ±2 kJ/mol)

CC(=O)C(=O)CC(N)=O:

bond: radicals formed, bond dissociation enthalpy (kJ/mol)
N-H: CC(=O)C(=O)CC([NH])=O + [H], 473.3
C-N: CC(=O)C(=O)C[C]=O + [NH2], 418.7
C-H: [CH2]C(=O)C(=O)CC(N)=O + [H], 399.8
C-H: CC(=O)C(=O)[CH]C(N)=O + [H], 377.6
C-C: [CH3] + NC(=O)CC(=O)[C]=O, 349.9
C-C: CC(=O)[C]=O + [CH2]C(N)=O, 336.3
C-C: [CH2]C(=O)C(C)=O + N[C]=O, 333.9
C-C: C[C]=O + NC(=O)C[C]=O, 309.3

CC(=O)CC(=O)Br:

C-H: [CH2]C(=O)CC(=O)Br + [H], 402.4
C-H: CC(=O)[CH]C(=O)Br + [H], 384.6
C-C: [CH3] + O=[C]CC(=O)Br, 359.4
C-C: C[C]=O + [CH2]C(=O)Br, 319.0
C-Br: CC(=O)C[C]=O + [Br], 284.7

CC(=O)CC(=O)C1CC1:

C-H: CC(=O)CC(=O)C1[CH]C1 + [H], 459.1
C-H: CC(=O)CC(=O)[C]1CC1 + [H], 439.7
C-C: CC(=O)C[C]=O + [CH]1CC1, 403.7
C-H: [CH2]C(=O)CC(=O)C1CC1 + [H], 402.4
C-H: CC(=O)[CH]C(=O)C1CC1 + [H], 382.7
C-C: [CH3] + O=[C]CC(=O)C1CC1, 357.3
C-C: [CH2]C(C)=O + O=[C]C1CC1, 326.6
C-C: C[C]=O + [CH2]C(=O)C1CC1, 322.0

CC(=O)CC(=O)CC(=O)B(O)O:

B-O: CC(=O)CC(=O)CC(=O)[B]O + [OH], 628.3
C-H: [CH2]C(=O)CC(=O)CC(=O)B(O)O + [H], 403.1
C-H: CC(=O)[CH]C(=O)CC(=O)B(O)O + [H], 395.6
C-B: CC(=O)CC(=O)C[C]=O + O[B]O, 385.3
C-H: CC(=O)CC(=O)[CH]C(=O)B(O)O + [H], 377.2
C-C: [CH3] + O=[C]CC(=O)CC(=O)B(O)O, 359.7
C-C: [CH2]C(C)=O + O=[C]CC(=O)B(O)O, 325.6
C-C: C[C]=O + [CH2]C(=O)CC(=O)B(O)O, 318.3
C-C: CC(=O)C[C]=O + [CH2]C(=O)B(O)O, 316.4
C-C: [CH2]C(=O)CC(C)=O + O=[C]B(O)O, 305.5